**Electron affinities of radicals, calculated (gas phase, 298.15 K, ±0.03 eV)**

| radical | anion | electron affinity (eV) |
| --- | --- | --- |
| Fc1nnn(C#C[N]Cc2ccc3[nH]nnc3n2)n1 | Fc1nnn(C#C[N-]Cc2ccc3[nH]nnc3n2)n1 | 3.246 |
| [C]#COC(F)(F)F | [C-]#COC(F)(F)F | 3.403 |
| Fc1nnn(C#CNCc2ccc3c(n2)N=N[N]3)n1 | Fc1nnn(C#CNCc2ccc3[n-]nnc3n2)n1 | 4.442 |